Conformers, computed (gas phase, atoms numbered as in the SMILES, hydrogens last, machine-learned potential, ±0.4 kJ/mol)

COP(=O)(OC)c1ncccc1S

conformer,shape,ΔE (kJ/mol)
1,C1-O2-P3-O4 169°; O2-P3-O5-C6 -178°; O2-P3-C7-N8 74°; C11-C12-S13-H23 172°,0.0
2,C1-O2-P3-O4 -173°; O2-P3-O5-C6 180°; O2-P3-C7-N8 -83°; C11-C12-S13-H23 -169°,0.2
3,C1-O2-P3-O4 46°; O2-P3-O5-C6 176°; O2-P3-C7-N8 97°; C11-C12-S13-H23 161°,0.4
4,C1-O2-P3-O4 163°; O2-P3-O5-C6 78°; O2-P3-C7-N8 41°; C11-C12-S13-H23 -173°,3.8

CC(C)=COC(F)(F)F

conformer,shape,ΔE (kJ/mol)
1,C2-C4-O5-C6 -179°; C4-O5-C6-F7 180°,0.0
2,C2-C4-O5-C6 -146°; C4-O5-C6-F7 -179°,0.0

Cc1cc(C(=O)O)n[nH]1

conformer,shape,ΔE (kJ/mol)
1,C3-C4-C5-O6 0°; C4-C5-O7-H14 0°; hydrogen bond O7-H···N8 2.10 Å,0.0
2,C3-C4-C5-O6 1°; C4-C5-O7-H14 -180°,4.7
3,C3-C4-C5-O6 179°; C4-C5-O7-H14 180°,8.3

CC(=O)O[SiH2]CP(C)C

conformer,shape,ΔE (kJ/mol)
1,C1-C2-O4-Si5 172°; C2-O4-Si5-C6 -60°; O4-Si5-C6-P7 -32°; Si5-C6-P7-C8 -169°,0.0
2,C1-C2-O4-Si5 179°; C2-O4-Si5-C6 64°; O4-Si5-C6-P7 56°; Si5-C6-P7-C8 -178°,0.8
3,C1-C2-O4-Si5 -180°; C2-O4-Si5-C6 -66°; O4-Si5-C6-P7 -179°; Si5-C6-P7-C8 -77°,3.0
4,C1-C2-O4-Si5 178°; C2-O4-Si5-C6 64°; O4-Si5-C6-P7 165°; Si5-C6-P7-C8 175°,3.6
5,C1-C2-O4-Si5 180°; C2-O4-Si5-C6 -179°; O4-Si5-C6-P7 60°; Si5-C6-P7-C8 -85°,4.4